Reaction enthalpies from bond strengths, computed (isolated molecules, 298.15 K, bond dissociation enthalpies in kJ/mol, ±2 kJ/mol):

CC(=O)CC(=O)c1cccc(N(C)C)c1 + chloromethane, CCl → acetone, CC(C)=O + CN(C)c1cccc(C(=O)CCl)c1
Broken: C-C in CC(=O)CC(=O)c1cccc(N(C)C)c1 325, C-Cl in chloromethane, CCl 350
Formed: C-C in acetone, CC(C)=O 352, C-Cl in CN(C)c1cccc(C(=O)CCl)c1 316
ΔH = 675 - 668 = 7 kJ/mol

N=C(CC(=O)O)OCN + water, O → NCO + N=C(O)CC(=O)O
Broken: C-O in N=C(CC(=O)O)OCN 338, O-H in water, O 496
Formed: C-O in NCO 387, O-H in N=C(O)CC(=O)O 426
ΔH = 834 - 813 = 21 kJ/mol